A distorted molecule: calculated positions (Å) and forces (kJ/mol/Å, ±0.9); atoms in the order of the SMILES, hydrogens last

CC(=O)CC(=O)O[C@H](C)CC(N)=O

Energy above the relaxed shape: 44.7 kJ/mol

26
positions, forces
C 2.561 -1.913 2.380 0.7 -3.4 1.3
C 1.701 -1.350 1.286 5.0 11.5 0.9
O 0.744 -1.946 0.845 -2.8 -3.2 -2.2
C 2.104 0.018 0.763 -4.5 -1.4 37.4
C 1.336 0.374 -0.482 -265.7 172.2 866.8
O 1.689 0.148 -1.508 335.5 -214.2 -962.2
O 0.182 0.976 -0.180 -75.2 42.0 43.4
C -0.671 1.327 -1.303 9.4 -7.1 15.0
C -1.518 2.489 -0.843 2.6 0.6 -0.8
C -1.465 0.102 -1.748 1.4 2.1 0.7
C -2.513 -0.323 -0.739 -1.9 0.4 0.2
N -2.111 -1.247 0.164 1.7 -2.5 1.4
O -3.640 0.145 -0.750 1.5 -0.1 -0.5
H 3.555 -2.123 1.983 -0.9 0.3 0.2
H 2.680 -1.184 3.182 -0.2 -0.2 -0.8
H 2.120 -2.827 2.764 0.6 -0.5 0.8
H 1.924 0.746 1.553 2.3 -0.5 6.7
H 3.169 0.012 0.534 -0.9 0.7 0.3
H -0.017 1.620 -2.122 -1.8 2.7 -2.2
H -0.881 3.332 -0.581 -0.8 -0.8 0.0
H -2.192 2.789 -1.642 -2.6 1.1 -1.5
H -2.122 2.214 0.018 0.9 -0.2 -1.1
H -0.769 -0.707 -1.966 -0.9 -0.8 0.1
H -1.994 0.361 -2.662 -2.2 -0.8 -2.8
H -1.147 -1.525 0.247 -1.0 1.4 0.3
H -2.756 -1.490 0.895 0.0 0.6 -1.0